**Calculated bond dissociation enthalpy by substituent (isolated molecules, 298.15 K, machine-learned potential, ±0.5 kcal/mol)**

substituent: molecule | product | bond dissociation enthalpy (kcal/mol)
- 4-pyridyl: CC(=O)SCc1ccncc1 | CC(=O)[S] + [CH2]c1ccncc1 | 66.2
- acetamido: CC(=O)NCSC(C)=O | [CH2]NC(C)=O + CC(=O)[S] | 72.8
- nitro: CC(=O)SC[N+](=O)[O-] | CC(=O)[S] + [CH2][N+](=O)[O-] | 74.0
- trifluoromethyl: CC(=O)SCC(F)(F)F | CC(=O)[S] + [CH2]C(F)(F)F | 77.6
- methoxymethyl: COCCSC(C)=O | [CH2]COC + CC(=O)[S] | 78.3

- phenyl: CC(=O)NC1CCN(c2ccccc2)C1 | CC(=O)NC1C[CH]N(c2ccccc2)C1 + [H] | 88.9
- dimethylamino: CC(=O)NC1CCN(N(C)C)C1 | CC(=O)NC1C[CH]N(N(C)C)C1 + [H] | 91.0
- carbamoyl: CC(=O)NC1CCN(C(N)=O)C1 | CC(=O)NC1C[CH]N(C(N)=O)C1 + [H] | 91.9
- trifluoromethyl: CC(=O)NC1CCN(C(F)(F)F)C1 | CC(=O)NC1C[CH]N(C(F)(F)F)C1 + [H] | 94.2
- methoxy: CON1CCC(NC(C)=O)C1 | CON1[CH]CC(NC(C)=O)C1 + [H] | 94.6

- dimethylamino: CN(C)COC(=O)C(O)N(C)C | CN(C)C[O] + CN(C)C(O)[C]=O | 98.9
- acetyl: CC(=O)C(O)C(=O)OCN(C)C | CC(=O)C(O)[C]=O + CN(C)C[O] | 99.6
- carbamoyl: CN(C)COC(=O)C(O)C(N)=O | CN(C)C[O] + NC(=O)C(O)[C]=O | 101.1
- ethyl: CCC(O)C(=O)OCN(C)C | CCC(O)[C]=O + CN(C)C[O] | 101.8
- cyclopropyl: CN(C)COC(=O)C(O)C1CC1 | CN(C)C[O] + O=[C]C(O)C1CC1 | 102.9